## Computed conformers (isolated molecules, atoms numbered as in the SMILES, hydrogens last, machine-learned potential, ±0.1 kcal/mol)

### CCC/N=C(\CSC)OC

conformer: shape, ΔE (kcal/mol)
- 1: C1-C2-C3-N4 180°; C2-C3-N4-C5 114°; N4-C5-C6-S7 -72°; C5-C6-S7-C8 -56°; N4-C5-O9-C10 0°, 0.00
- 2: C1-C2-C3-N4 -65°; C2-C3-N4-C5 166°; N4-C5-C6-S7 -81°; C5-C6-S7-C8 -63°; N4-C5-O9-C10 1°, 0.21
- 3: C1-C2-C3-N4 -179°; C2-C3-N4-C5 179°; N4-C5-C6-S7 81°; C5-C6-S7-C8 63°; N4-C5-O9-C10 -1°, 0.47
- 4: C1-C2-C3-N4 -67°; C2-C3-N4-C5 111°; N4-C5-C6-S7 102°; C5-C6-S7-C8 -65°; N4-C5-O9-C10 -3°, 0.71

### C[C@@]12CC[C@@]1([Si](C)(C)C)C[C@@H](C#Cc1cccc(N)c1)S2

- 1: C4-C5-Si6-C7 -180°; C17-C18-N19-H44 157°, 0.00
- 2: C4-C5-Si6-C7 66°; C17-C18-N19-H44 -28°, 0.01
- 3: C4-C5-Si6-C7 65°; C17-C18-N19-H44 -157°, 0.03
- 4: C4-C5-Si6-C7 65°; C17-C18-N19-H44 157°, 0.10
- 5: C4-C5-Si6-C7 66°; C17-C18-N19-H44 157°, 0.12

### C[C@@]12CC[C@@]1([Si](C)(C)C)C[C@H](C#Cc1cccc(N)c1)S2

- 1: C4-C5-Si6-C7 -177°; C17-C18-N19-H44 28°, 0.00
- 2: C4-C5-Si6-C7 -175°; C17-C18-N19-H44 -157°, 0.05
- 3: C4-C5-Si6-C7 -49°; C17-C18-N19-H44 -27°, 0.18
- 4: C4-C5-Si6-C7 68°; C17-C18-N19-H44 -157°, 0.20
- 5: C4-C5-Si6-C7 115°; C17-C18-N19-H44 -27°, 1.43

### C[C@@]12CC[C@]1([Si](C)(C)C)C[C@H](C#Cc1cccc(N)c1)S2

- 1: C4-C5-Si6-C7 46°; C17-C18-N19-H44 157°, 0.00
- 2: C4-C5-Si6-C7 -65°; C17-C18-N19-H44 27°, 0.79
- 3: C4-C5-Si6-C7 175°; C17-C18-N19-H44 -27°, 0.81
- 4: C4-C5-Si6-C7 -66°; C17-C18-N19-H44 -27°, 0.88

### C[Si](C)(C)[C@@H]1CC[C@H]1c1ccc(Cl)cc1

- 1: C1-Si2-C5-C6 55°; C7-C8-C9-C10 -128°, 0.00
- 2: C1-Si2-C5-C6 -64°; C7-C8-C9-C10 104°, 0.62
- 3: C1-Si2-C5-C6 170°; C7-C8-C9-C10 -137°, 1.17
- 4: C1-Si2-C5-C6 50°; C7-C8-C9-C10 147°, 1.92

### OC(O)(Cc1ccncc1)[C@@H]1CO1

- 1: H14-O1-C2-O3 -71°; O1-C2-O3-H15 -57°; O1-C2-C4-C5 67°; C2-C4-C5-C6 94°; O1-C2-C11-C12 37°; hydrogen bond O1-H···O13 2.19 Å, 0.00
- 2: H14-O1-C2-O3 -48°; O1-C2-O3-H15 -76°; O1-C2-C4-C5 174°; C2-C4-C5-C6 -102°; O1-C2-C11-C12 157°; hydrogen bond O3-H···O13 2.11 Å, 0.08
- 3: H14-O1-C2-O3 -87°; O1-C2-O3-H15 57°; O1-C2-C4-C5 -64°; C2-C4-C5-C6 77°; O1-C2-C11-C12 34°; hydrogen bond O1-H···O13 2.08 Å, 0.70
- 4: H14-O1-C2-O3 -76°; O1-C2-O3-H15 -44°; O1-C2-C4-C5 -172°; C2-C4-C5-C6 -76°; O1-C2-C11-C12 39°; hydrogen bond O1-H···O13 2.12 Å, 1.01
- 5: H14-O1-C2-O3 -47°; O1-C2-O3-H15 -74°; O1-C2-C4-C5 70°; C2-C4-C5-C6 96°; O1-C2-C11-C12 -108°, 1.89